Computed enthalpies of homolysis of C=C(C(C)=O)C1CO1 (isolated molecules, 298.15 K, machine-learned potential, ±0.02 eV):

bond,radicals formed,enthalpy of homolysis (eV)
C-H,[CH]=C(C(C)=O)C1CO1 + [H],4.850
C-C,C=[C]C(C)=O + [CH]1CO1,4.600
C-H,C=C(C(C)=O)C1[CH]O1 + [H],4.527
C-H,[CH2]C(=O)C(=C)C1CO1 + [H],4.198
C-C,C=[C]C1CO1 + C[C]=O,4.100
C-H,C=C([C]1CO1)C(C)=O + [H],4.073
C-C,C=C([C]=O)C1CO1 + [CH3],3.691